Bonds broken and formed, computed (isolated molecules, 298.15 K, bond dissociation enthalpies in kcal/mol, machine-learned potential, ±0.5 kcal/mol)

C#CCC(=O)CC(F)(F)F + C → CCC(F)(F)F + C#CCC=O; broken C-C in C#CCC(=O)CC(F)(F)F 84.3, C-H in C 104.7; formed C-C in CCC(F)(F)F 93.9, C-H in C#CCC=O 90.2; ΔH 189.0 - 184.1 = 4.9 kcal/mol